## Conformers (calculated, isolated molecules, atoms numbered as in the SMILES, hydrogens last, machine-learned potential, ±0.4 kJ/mol)

### C#C[C@@H]1CCC[C@@H]2S[C@@H]3CC[C@@](Br)(C(C)(C)C)C[C@@H]3C[C@@H]12

conformer: shape | ΔE (kJ/mol)
1: C11-C12-C14-C15 72° | 0.00
2: C11-C12-C14-C15 51°; C2 on C3 equatorial; S8 on C7 equatorial; C20 on C21 equatorial; C6 on C7 equatorial; C10 on C9 equatorial; C18 on C19 axial; C3 on C21 equatorial; S8 on C9 axial; Br13 on C12 equatorial; C14 on C12 axial; C20 on C19 equatorial | 4.02
3: C11-C12-C14-C15 -164° | 30.72
4: C11-C12-C14-C15 -169° | 31.36
5: C11-C12-C14-C15 53° | 32.89

### C#C[C@@H]1CCC[C@H]2S[C@@H]3CC[C@@](Br)(C(C)(C)C)C[C@H]3C[C@@H]12

1: C11-C12-C14-C15 -177°; C2 on C3 axial; S8 on C7 equatorial; C20 on C21 axial; C6 on C7 axial; C10 on C9 equatorial; C18 on C19 equatorial; C3 on C21 equatorial; S8 on C9 equatorial; Br13 on C12 axial; C14 on C12 equatorial; C20 on C19 equatorial | 0.00
2: C11-C12-C14-C15 60° | 15.95
3: C11-C12-C14-C15 65° | 24.33
4: C11-C12-C14-C15 62° | 24.94

### C#C[C@@H]1CCC[C@H]2S[C@H]3CC[C@@](Br)(C(C)(C)C)C[C@@H]3C[C@@H]12

1: C11-C12-C14-C15 -64° | 0.00
2: C11-C12-C14-C15 77°; C2 on C3 equatorial; S8 on C7 axial; C20 on C21 equatorial; C6 on C7 equatorial; C10 on C9 equatorial; C18 on C19 equatorial; C3 on C21 axial; S8 on C9 equatorial; Br13 on C12 equatorial; C14 on C12 axial; C20 on C19 equatorial | 0.04
3: C11-C12-C14-C15 -172° | 12.55
4: C11-C12-C14-C15 175° | 25.40
5: C11-C12-C14-C15 69° | 30.78